## Reaction enthalpies from bond strengths, computed (isolated molecules, 298.15 K, bond dissociation enthalpies in kJ/mol, from a machine-learned potential, ±1.9 kJ/mol)

CC(O)(O)C1CO1 + hydrogen bromide, Br → CC(O)(O)Br + ethylene oxide, C1CO1: ΔH 42 kJ/mol
  broken: C-C in CC(O)(O)C1CO1 400, Br-H in hydrogen bromide, Br 365
  formed: C-Br in CC(O)(O)Br 288, C-H in ethylene oxide, C1CO1 435